Binding of pairs of molecules, calculated (gas phase, best geometry found, against the relaxed molecules far apart, ±0.004 eV)

| pair | energy gained on contact (eV) | closest contact |
| --- | --- | --- |
| CCC(C)(C)Br with methane, C | 0.059 | H···H 2.59 Å |
| butane, CCCC with acrolein, C=CC=O | 0.084 | H···O 2.86 Å |
| C=C(C)SC with hydrogen sulfide, S | 0.169 | H···H 2.61 Å |
| chloride, [Cl-] with dimethyl ether, COC | 0.361 | Cl···H 2.67 Å |
| O=C(CO)CS with methylamine, CN | 0.366 | H···N 1.81 Å |
| formamide, NC=O with ethylene oxide, C1CO1 | 0.385 | H···O 1.91 Å |

22
CCC(C)(C)Br and C, energy gained on contact 0.059 eV
C 0.423 0.744 1.595
C 1.222 1.076 0.345
C 0.697 0.493 -0.962
C 1.607 0.870 -2.116
C 0.481 -1.007 -0.901
Br -1.066 1.324 -1.344
H 0.434 -0.324 1.807
H -0.614 1.059 1.489
H 0.847 1.257 2.457
H 2.244 0.698 0.454
H 1.300 2.158 0.227
H 1.200 0.522 -3.063
H 1.742 1.949 -2.170
H 2.583 0.404 -1.963
H -0.262 -1.280 -0.156
H 1.428 -1.487 -0.642
H 0.155 -1.385 -1.868
C -2.884 -1.415 1.362
H -2.703 -0.752 0.519
H -3.911 -1.300 1.698
H -2.717 -2.445 1.059
H -2.208 -1.161 2.174

22
CCCC and C=CC=O, energy gained on contact 0.084 eV
C 0.363 1.799 0.383
C 0.724 0.327 0.514
C 1.392 0.001 1.842
C 1.749 -1.472 1.970
H 1.253 2.423 0.472
H -0.333 2.100 1.167
H -0.096 2.015 -0.581
H 1.388 0.039 -0.304
H -0.178 -0.284 0.412
H 2.294 0.609 1.946
H 0.729 0.293 2.660
H 0.857 -2.096 1.898
H 2.430 -1.777 1.174
H 2.231 -1.689 2.923
C -2.892 -0.672 -1.556
C -2.059 0.202 -2.127
C -0.702 -0.212 -2.512
O 0.112 0.526 -3.019
H -2.576 -1.691 -1.374
H -3.893 -0.400 -1.259
H -2.334 1.229 -2.324
H -0.459 -1.270 -2.302

16
C=C(C)SC and S, energy gained on contact 0.169 eV
C 1.497 1.290 0.315
C 0.654 0.571 -0.433
C 1.091 -0.597 -1.262
S -1.030 1.093 -0.535
C -1.913 -0.474 -0.657
H 2.555 1.069 0.307
H 1.154 2.117 0.920
H 0.828 -0.450 -2.310
H 2.169 -0.724 -1.183
H 0.615 -1.519 -0.929
H -2.969 -0.213 -0.690
H -1.656 -1.008 -1.568
H -1.728 -1.094 0.217
S -0.739 -0.246 3.088
H 0.508 -0.408 2.634
H -1.036 0.592 2.084